**Calculated acidities (isolated molecules, 298.15 K, ±0.02 eV)**

CC(=O)NCC(CO)C(C)C:

ion formed: atom, deprotonation enthalpy (eV)
CC(=O)[N-]CC(CO)C(C)C: N, 15.170
CC(=O)NCC(C[O-])C(C)C: O, 15.440
[CH2-]C(=O)NCC(CO)C(C)C: C, 15.925

NCCOC(F)(F)F:

[NH-]CCOC(F)(F)F: N, 16.711

COCC(=O)NC(N)(OC#N)C(N)c1nnn[nH]1:

COCC(=O)NC(N)(OC#N)C(N)c1nnn[n-]1: N, 13.558
COCC(=O)NC(N)(OC#N)C([NH-])c1nnn[nH]1: N, 15.016

C#Cc1ccncc1C#N:

[C-]#Cc1ccncc1C#N: C, 15.397